# Enthalpies of homolysis, calculated (isolated molecules, 298.15 K, from a machine-learned potential, ±0.5 kcal/mol)

## CC=CC(=O)CC(C)(C)C

| bond | radicals formed | enthalpy of homolysis (kcal/mol) |
| --- | --- | --- |
| C-H | CC=[C]C(=O)CC(C)(C)C + [H] | 109.0 |
| C-H | C[C]=CC(=O)CC(C)(C)C + [H] | 107.7 |
| C-H | [CH2]C(C)(C)CC(=O)C=CC + [H] | 102.4 |
| C-C | [CH3] + [CH]=CC(=O)CC(C)(C)C | 102.0 |
| C-C | [CH]=CC + CC(C)(C)C[C]=O | 95.6 |
| C-H | CC=CC(=O)[CH]C(C)(C)C + [H] | 91.8 |
| C-C | CC=CC(=O)C[C](C)C + [CH3] | 86.1 |
| C-H | [CH2]C=CC(=O)CC(C)(C)C + [H] | 84.6 |
| C-C | CC=C[C]=O + [CH2]C(C)(C)C | 82.6 |
| C-C | [CH2]C(=O)C=CC + C[C](C)C | 80.1 |

## CC=CC(=O)CC(C)=O

| bond | radicals formed | enthalpy of homolysis (kcal/mol) |
| --- | --- | --- |
| C-H | CC=[C]C(=O)CC(C)=O + [H] | 112.1 |
| C-H | C[C]=CC(=O)CC(C)=O + [H] | 108.1 |
| C-C | [CH3] + [CH]=CC(=O)CC(C)=O | 102.9 |
| C-C | [CH]=CC + CC(=O)C[C]=O | 98.5 |
| C-H | [CH2]C(=O)CC(=O)C=CC + [H] | 96.0 |
| C-H | CC=CC(=O)[CH]C(C)=O + [H] | 92.0 |
| C-C | CC=CC(=O)C[C]=O + [CH3] | 86.1 |
| C-H | [CH2]C=CC(=O)CC(C)=O + [H] | 85.4 |
| C-C | [CH2]C(=O)C=CC + C[C]=O | 77.5 |
| C-C | CC=C[C]=O + [CH2]C(C)=O | 77.3 |

## CC=CC(=O)CC(F)(F)F

| bond | radicals formed | enthalpy of homolysis (kcal/mol) |
| --- | --- | --- |
| C-F | CC=CC(=O)C[C](F)F + [F] | 126.4 |
| C-H | CC=[C]C(=O)CC(F)(F)F + [H] | 109.3 |
| C-H | C[C]=CC(=O)CC(F)(F)F + [H] | 107.3 |
| C-C | [CH3] + [CH]=CC(=O)CC(F)(F)F | 102.7 |
| C-H | CC=CC(=O)[CH]C(F)(F)F + [H] | 98.1 |
| C-C | [CH]=CC + O=[C]CC(F)(F)F | 97.6 |
| C-C | [CH2]C(=O)C=CC + F[C](F)F | 91.7 |
| C-H | [CH2]C=CC(=O)CC(F)(F)F + [H] | 84.4 |
| C-C | CC=C[C]=O + [CH2]C(F)(F)F | 82.5 |